Calculated isomers (gas phase, 298.15 K, ±0.9 kJ/mol)

C8H16O:

isomer: ΔH relative to the lowest isomer listed (kJ/mol)
CC[C@H]1O[C@@H]1C(C)(C)C: 0
CC[C@H]1O[C@H]1C(C)(C)C: 18

C12H11NO:

C/C(=C\c1ccc(C#N)cc1)[C@H]1CO1: 0
C/C(=C/c1ccc(C#N)cc1)[C@H]1CO1: 2